## Enthalpies of homolysis of C1CC2SCCC2N1 (calculated, gas phase, 298.15 K, ±0.5 kcal/mol)

bond: radicals formed | enthalpy of homolysis (kcal/mol)
C-H: [CH]1CSC2CCNC12 + hydrogen atom ([H]) | 99.9
C-H: [CH]1CNC2CCSC12 + hydrogen atom ([H]) | 97.3
C-H: C1C[C]2SCCC2N1 + hydrogen atom ([H]) | 93.2
C-H: [CH]1CC2SCCC2N1 + hydrogen atom ([H]) | 92.1
C-H: C1CC2SCC[C]2N1 + hydrogen atom ([H]) | 91.9
C-H: [CH]1CC2NCCC2S1 + hydrogen atom ([H]) | 91.8
N-H: C1CC2SCCC2[N]1 + hydrogen atom ([H]) | 91.8